Molecules in contact, calculated (gas phase, best geometry found, against the relaxed molecules far apart, machine-learned potential, ±0.1 kcal/mol)

pair                     binding energy (kcal/mol)  closest contact
CCC1=CC1 with NC=O       3.7                        C···H 2.51 Å
C#C/C=C/CBr with C=O     5.0                        H···O 2.49 Å
CCC(=O)NO with c1ccccc1  6.3                        H···C 2.51 Å